Enthalpies of isomers, computed (isolated molecules, 298.15 K)

**C7H13BN4O4S2 (±1.2 kJ/mol)**

isomer: ΔH relative to the lowest isomer listed (kJ/mol)
O=S(=O)(Nc1ncn[nH]1)[C@@H]1CCC[C@@H](B(O)O)S1: 0
O=S(=O)(Nc1ncn[nH]1)[C@@H]1CCC[C@H](B(O)O)S1: 10

**C4H7NO4S (±0.8 kJ/mol)**

C[S@@](=O)[C@@H](NC=O)C(=O)O: 14
C[S@@](=O)[C@H](NC=O)C(=O)O: 0

**C8H13NO2 (±2 kJ/mol)**

COC(=O)C/N=C/CC1CC1: 144
C#CCOC(=O)[C@@H](N)C(C)C: 163
C=C(CO/C=C/CN)C(C)=O: 169
CC(=O)C[C@@H]1CC[C@@H](N)C1=O: 0
CCOc1coc(C(C)C)n1: 66

**C8H14N2O (±2 kJ/mol)**

C1CC[C@@H]2O[C@@H]3N[C@@H]3[C@@H]2NC1: 147
CCOCN(C)c1cc[nH]c1: 96
C=C[C@@H]1[C@@H](C(C)=O)CN[C@@H]1N: 64
C[C@@H]1CCCN[C@]1(C#N)CO: 24
CC[C@@H](C)n1cnc(CO)c1: 0

**C17H25BrN2O3S (±1.4 kJ/mol)**

COc1cccc(CO)c1NC(=O)N[C@@]1(Br)CCSC[C@@H]1C(C)C: 2
COc1cccc(CO)c1NC(=O)N[C@@]1(Br)CCSC[C@H]1C(C)C: 0

**C17H17N3 (±4 kJ/mol)**

CNc1ccc2nccnc2c1[C@@H](C)c1ccccc1: 0
Cc1ccccc1CCCc1nnnc2ccccc12: 123
c1ccc2c(CNc3c[nH]c4c3NCC4)cccc2c1: 85
C(#C[C@@H]1CCCc2cccnc2CC1)c1ccnnc1: 272
C[C@@H](CCc1ccccc1)c1ccc2cnnnc2c1: 136

**C14H16O2 (±1.1 kJ/mol)**

COc1ccc([C@H]2C=C[C@H](CO)C=C2)cc1: 3
COc1ccc([C@H]2C=C[C@@H](CO)C=C2)cc1: 0

**C9H20OSi (±0.9 kJ/mol)**

CO[C@@H]1CC[C@H]([Si](C)(C)C)C1: 0
CO[C@@H]1CC[C@@H]([Si](C)(C)C)C1: 2